Reaction enthalpies from bond strengths, computed (isolated molecules, 298.15 K, bond dissociation enthalpies in kcal/mol, ±0.5 kcal/mol)

CN(C)CCCC(N)=O + hydrogen bromide (Br) → NC(=O)CCBr + trimethylamine (CN(C)C): ΔH 7.4 kcal/mol
  broken: C-C in CN(C)CCCC(N)=O 83.5, Br-H in hydrogen bromide (Br) 87.2
  formed: C-Br in NC(=O)CCBr 70.9, C-H in trimethylamine (CN(C)C) 92.4

CN(C)CCCCN + chlorine (ClCl) → CN(C)CCCCl + NCCl: ΔH -27.7 kcal/mol
  broken: C-C in CN(C)CCCCN 82.0, Cl-Cl in chlorine (ClCl) 57.8
  formed: C-Cl in CN(C)CCCCl 85.6, C-Cl in NCCl 81.9

CN(C)CCCCc1ccccc1 + hydrogen chloride (Cl) → CN(C)C(Cl)CCCc1ccccc1 + hydrogen ([H][H]): ΔH 7.8 kcal/mol
  broken: C-H in CN(C)CCCCc1ccccc1 91.9, Cl-H in hydrogen chloride (Cl) 103.0
  formed: C-Cl in CN(C)C(Cl)CCCc1ccccc1 83.0, H-H in hydrogen ([H][H]) 104.1

COC(=O)CCCC(=O)OC + hydrogen peroxide (OO) → COC(=O)CCC(O)C(=O)OC + water (O): ΔH -64.9 kcal/mol
  broken: C-H in COC(=O)CCCC(=O)OC 94.6, O-O in hydrogen peroxide (OO) 50.1
  formed: C-O in COC(=O)CCC(O)C(=O)OC 91.0, H-O in water (O) 118.6

COC(=O)CCCC(F)(F)F + ammonia (N) → NF + COC(=O)CCCC(F)F: ΔH 63.9 kcal/mol
  broken: F-C in COC(=O)CCCC(F)(F)F 128.0, N-H in ammonia (N) 107.2
  formed: F-N in NF 69.7, C-H in COC(=O)CCCC(F)F 101.6